Computed conformers (isolated molecules, atoms numbered as in the SMILES, hydrogens last, ±0.4 kJ/mol)

F[C@@H]1CCCCN[C@H]1NC[C@@H]1CCCN1:

conformer  shape                                                                                       ΔE (kJ/mol)
1          N7-C8-N9-C10 -91°; C8-N9-C10-C11 69°; N9-C10-C11-C12 168°; hydrogen bond N7-H···N15 2.23 Å  0.0
2          N7-C8-N9-C10 -69°; C8-N9-C10-C11 -170°; N9-C10-C11-C12 177°                                 5.3
3          N7-C8-N9-C10 -84°; C8-N9-C10-C11 -68°; N9-C10-C11-C12 -56°                                  11.1
4          N7-C8-N9-C10 -70°; C8-N9-C10-C11 -178°; N9-C10-C11-C12 -65°                                 14.1

C#C[C@@H]1CC[C@@H]2[C@@H](CC[C@H]2S(N)(=O)=O)C1:

conformer  shape                                                                                                   ΔE (kJ/mol)
1          C9-C10-S11-N12 -63°; C10-S11-N12-H29 -115°; C2 on C3 axial; C10 on C6 axial; C8 on C7 equatorial        0.0
2          C9-C10-S11-N12 57°; C10-S11-N12-H29 -119°; C2 on C3 axial; C10 on C6 axial; C8 on C7 equatorial         0.1
3          C9-C10-S11-N12 -60°; C10-S11-N12-H29 118°; C2 on C3 equatorial; C10 on C6 equatorial; C8 on C7 axial    1.7
4          C9-C10-S11-N12 -177°; C10-S11-N12-H29 -119°; C2 on C3 equatorial; C10 on C6 equatorial; C8 on C7 axial  1.8
5          C9-C10-S11-N12 64°; C10-S11-N12-H29 117°; C2 on C3 equatorial; C10 on C6 equatorial; C8 on C7 axial     3.5

C#C[C@@H]1CC[C@H]2[C@@H](CC[C@@H]2S(N)(=O)=O)C1:

conformer  shape                                                                                                   ΔE (kJ/mol)
1          C9-C10-S11-N12 62°; C10-S11-N12-H29 116°; C2 on C3 axial; C10 on C6 equatorial; C8 on C7 equatorial     0.0
2          C9-C10-S11-N12 -57°; C10-S11-N12-H29 -116°; C2 on C3 axial; C10 on C6 equatorial; C8 on C7 equatorial   1.1
3          C9-C10-S11-N12 -178°; C10-S11-N12-H29 -114°; C2 on C3 axial; C10 on C6 equatorial; C8 on C7 equatorial  2.7
4          C9-C10-S11-N12 65°; C10-S11-N12-H29 113°                                                                24.4
5          C9-C10-S11-N12 -56°; C10-S11-N12-H29 -117°                                                              25.3

C#C[C@@H]1CC[C@H]2[C@@H](CC[C@H]2S(N)(=O)=O)C1:

conformer  shape                                                                                                  ΔE (kJ/mol)
1          C9-C10-S11-N12 -57°; C10-S11-N12-H29 -118°; C2 on C3 axial; C10 on C6 equatorial; C8 on C7 equatorial  0.0
2          C9-C10-S11-N12 63°; C10-S11-N12-H29 109°; C2 on C3 axial; C10 on C6 equatorial; C8 on C7 equatorial    2.2
3          C9-C10-S11-N12 -56°; C10-S11-N12-H29 -118°                                                             25.5
4          C9-C10-S11-N12 -173°; C10-S11-N12-H29 122°                                                             27.8

CC(C)c1csc(/C=C/[C@]23CCCCC[C@@H]2CCCCC3)n1:

conformer  shape                                                    ΔE (kJ/mol)
1          C1-C2-C4-C5 122°; S6-C7-C8-C9 -178°; C8-C9-C10-C11 -32°  0.0
2          C1-C2-C4-C5 8°; S6-C7-C8-C9 -176°; C8-C9-C10-C11 -30°    0.6
3          C1-C2-C4-C5 119°; S6-C7-C8-C9 -179°; C8-C9-C10-C11 -25°  3.0
4          C1-C2-C4-C5 67°; S6-C7-C8-C9 10°; C8-C9-C10-C11 -76°     6.1
5          C1-C2-C4-C5 63°; S6-C7-C8-C9 -175°; C8-C9-C10-C11 -78°   6.7

CC(C)c1csc(/C=C/[C@]23CCCCC[C@H]2CCCCC3)n1:

conformer  shape                                                    ΔE (kJ/mol)
1          C1-C2-C4-C5 117°; S6-C7-C8-C9 1°; C8-C9-C10-C11 136°     0.0
2          C1-C2-C4-C5 -6°; S6-C7-C8-C9 179°; C8-C9-C10-C11 -105°   7.2
3          C1-C2-C4-C5 119°; S6-C7-C8-C9 -179°; C8-C9-C10-C11 -23°  7.9
4          C1-C2-C4-C5 -118°; S6-C7-C8-C9 -2°; C8-C9-C10-C11 -112°  15.8